Calculated forces (±0.009 eV/Å), one bond to hydrogen stretched or pressed. Atoms in the order of the SMILES, hydrogens last

| molecule | bond | relaxed length (Å) | length (Å) | force on H, away from its neighbour (eV/Å) | energy above the relaxed shape (eV) |
| --- | --- | --- | --- | --- | --- |
| O/C(=C\C1CCC1)Cc1ccco1 | C10–H25 | 1.075 | 0.989 | 4.033 | 0.160 |
| CN(CC(C)(C)C)C(=O)CC(F)(F)F | C5–H20 | 1.090 | 0.959 | 6.375 | 0.367 |